Geometry and vibrations, calculated (isolated molecules, Å, at the energy minimum)

Cc1sc(C(N)=O)nc1CN[C@@H]1CSC[C@@H]2CCCS[C@@H]2N1, C14H22N4OS3

Vibrational wavenumbers, cm⁻¹: 24, 26, 54, 64, 70, 73, 90, 104, 122, 128, 141, 165, 173, 216, 223, 251, 265, 290, 317, 323, 329, 341, 349, 362, 382, 406, 427, 450, 477, 487, 512, 533, 554, 590, 628, 650, 652, 674, 684, 701, 713, 724, 774, 777, 782, 804, 813, 833, 862, 876, 905, 917, 939, 953, 982, 994, 1026, 1043, 1057, 1069, 1072, 1085, 1096, 1107, 1138, 1140, 1157, 1161, 1180, 1190, 1198, 1219, 1250, 1259, 1277, 1281, 1286, 1293, 1326, 1331, 1342, 1351, 1359, 1377, 1385, 1394, 1396, 1407, 1414, 1424, 1462, 1469, 1479, 1486, 1492, 1492, 1494, 1501, 1510, 1519, 1542, 1590, 1620, 1751, 2929, 2980, 3010, 3027, 3038, 3042, 3045, 3050, 3054, 3058, 3073, 3084, 3091, 3098, 3112, 3112, 3117, 3140, 3461, 3533, 3544, 3704
Zero-point energy: 228.4 kcal/mol
Entropy at 298.15 K (vibrations below 60 cm^-1 counted as 60): 650.2 J/(mol K)
Rotational constants (GHz): 0.341, 0.149, 0.111

44
Cc1sc(C(N)=O)nc1CN[C@@H]1CSC[C@@H]2CCCS[C@@H]2N1 C14H22N4OS3
C -4.368 1.239 -2.822
C -3.662 0.189 -2.025
S -4.307 -1.398 -1.876
C -2.961 -1.837 -0.909
C -2.875 -3.223 -0.369
N -1.774 -3.474 0.362
O -3.760 -4.027 -0.603
N -2.093 -0.887 -0.705
C -2.477 0.271 -1.341
C -1.593 1.473 -1.208
N -1.391 1.858 0.196
C -0.035 1.732 0.697
C 0.779 2.885 0.115
S 2.572 2.841 0.369
C 2.787 1.845 1.863
C 2.708 0.324 1.692
C 3.587 -0.162 0.543
C 3.681 -1.679 0.454
C 2.322 -2.307 0.198
S 1.173 -1.966 1.553
C 1.259 -0.155 1.577
N 0.554 0.409 0.433
H -4.004 2.227 -2.552
H -5.440 1.214 -2.639
H -4.207 1.099 -3.890
H -1.082 -2.765 0.554
H -1.686 -4.382 0.780
H -2.022 2.305 -1.766
H -0.629 1.241 -1.664
H -2.016 1.325 0.785
H -0.106 1.885 1.781
H 0.654 2.903 -0.968
H 0.374 3.812 0.517
H 3.795 2.106 2.190
H 2.106 2.189 2.644
H 3.090 -0.106 2.625
H 4.585 0.264 0.666
H 3.189 0.235 -0.392
H 4.099 -2.091 1.376
H 4.355 -1.953 -0.361
H 1.893 -1.939 -0.734
H 2.382 -3.394 0.143
H 0.747 0.098 2.520
H -0.204 -0.222 0.193

Cc1sc(C(N)=O)nc1CN[C@@H]1CSC[C@H]2CCCS[C@@H]2N1, C14H22N4OS3

Vibrational wavenumbers, cm⁻¹: 3, 27, 37, 42, 56, 70, 84, 93, 120, 130, 157, 164, 182, 216, 230, 242, 262, 268, 282, 288, 328, 333, 344, 351, 365, 376, 437, 445, 475, 475, 499, 513, 557, 572, 584, 612, 630, 671, 672, 681, 712, 727, 766, 767, 783, 792, 803, 824, 855, 878, 889, 900, 945, 945, 967, 1026, 1035, 1046, 1059, 1060, 1087, 1098, 1102, 1120, 1138, 1143, 1152, 1168, 1179, 1195, 1203, 1214, 1226, 1245, 1259, 1267, 1284, 1304, 1315, 1326, 1342, 1352, 1364, 1370, 1373, 1383, 1390, 1398, 1425, 1429, 1455, 1466, 1475, 1482, 1487, 1490, 1492, 1494, 1505, 1507, 1515, 1585, 1609, 1761, 2964, 3005, 3025, 3033, 3042, 3046, 3047, 3048, 3059, 3068, 3070, 3090, 3092, 3098, 3108, 3114, 3138, 3149, 3521, 3540, 3602, 3748
Zero-point energy: 227.9 kcal/mol
Entropy at 298.15 K (vibrations below 60 cm^-1 counted as 60): 658.1 J/(mol K)
Rotational constants (GHz): 0.361, 0.129, 0.113

44
Cc1sc(C(N)=O)nc1CN[C@@H]1CSC[C@H]2CCCS[C@@H]2N1 C14H22N4OS3
C 2.813 1.137 -1.023
C 1.882 2.255 -0.682
S 1.438 3.433 -1.855
C 0.436 4.190 -0.689
C -0.337 5.410 -1.049
N -1.077 5.900 -0.032
O -0.284 5.887 -2.167
N 0.424 3.626 0.485
C 1.248 2.524 0.504
C 1.312 1.725 1.774
N 0.020 1.164 2.171
C -0.568 0.278 1.179
C -2.022 0.045 1.588
S -2.941 -1.085 0.525
C -2.127 -2.631 0.997
C -0.873 -2.982 0.198
C -1.244 -3.586 -1.161
C -0.065 -3.668 -2.139
C 1.253 -3.901 -1.415
S 1.732 -2.426 -0.463
C 0.071 -1.793 -0.003
N 0.274 -0.899 1.107
H 2.371 0.464 -1.756
H 3.750 1.515 -1.430
H 3.035 0.545 -0.139
H -1.035 5.459 0.868
H -1.610 6.736 -0.180
H 1.650 2.367 2.587
H 2.020 0.908 1.673
H -0.620 1.929 2.346
H -0.568 0.709 0.168
H -2.059 -0.325 2.615
H -2.568 0.990 1.549
H -2.868 -3.422 0.869
H -1.911 -2.562 2.063
H -0.330 -3.732 0.783
H -1.654 -4.583 -0.990
H -2.042 -2.984 -1.603
H 0.016 -2.745 -2.715
H -0.239 -4.473 -2.855
H 2.065 -4.078 -2.118
H 1.185 -4.766 -0.755
H -0.305 -1.186 -0.829
H 0.353 -1.369 1.999

Cc1sc(C(N)=O)nc1CN[C@@H]1CSC[C@H]2CCCS[C@H]2N1, C14H22N4OS3

Vibrational wavenumbers, cm⁻¹: 10, 24, 34, 42, 56, 75, 87, 110, 124, 128, 141, 170, 188, 227, 239, 256, 269, 287, 293, 329, 339, 353, 359, 366, 392, 400, 440, 447, 467, 475, 494, 524, 569, 574, 604, 619, 648, 685, 695, 715, 731, 752, 762, 772, 792, 801, 836, 842, 849, 873, 890, 904, 932, 955, 990, 1007, 1017, 1033, 1054, 1058, 1087, 1096, 1105, 1111, 1137, 1148, 1160, 1170, 1180, 1197, 1202, 1208, 1214, 1263, 1270, 1276, 1281, 1293, 1316, 1326, 1345, 1358, 1371, 1377, 1381, 1392, 1400, 1404, 1412, 1421, 1462, 1471, 1474, 1487, 1491, 1494, 1496, 1500, 1508, 1516, 1521, 1589, 1621, 1753, 3005, 3018, 3032, 3034, 3036, 3044, 3045, 3046, 3057, 3069, 3072, 3082, 3091, 3099, 3107, 3116, 3122, 3136, 3486, 3502, 3536, 3708
Zero-point energy: 228.5 kcal/mol
Entropy at 298.15 K (vibrations below 60 cm^-1 counted as 60): 648.0 J/(mol K)
Rotational constants (GHz): 0.298, 0.173, 0.164

44
Cc1sc(C(N)=O)nc1CN[C@@H]1CSC[C@H]2CCCS[C@H]2N1 C14H22N4OS3
C -1.481 -2.415 -3.638
C -2.008 -1.534 -2.551
S -3.099 -2.103 -1.352
C -3.091 -0.546 -0.630
C -3.840 -0.295 0.632
N -3.557 0.893 1.204
O -4.619 -1.121 1.075
N -2.351 0.339 -1.234
C -1.731 -0.211 -2.328
C -0.788 0.648 -3.111
N 0.562 0.622 -2.536
C 0.637 0.903 -1.106
C 0.200 2.328 -0.763
S -0.306 2.612 0.960
C 0.360 1.189 1.855
C 1.871 0.972 1.750
C 2.419 0.368 3.050
C 1.885 -1.026 3.368
C 2.257 -2.035 2.293
S 1.578 -1.596 0.673
C 2.294 0.103 0.563
N 2.037 0.689 -0.732
H -2.115 -2.372 -4.524
H -0.477 -2.100 -3.914
H -1.430 -3.452 -3.313
H -2.813 1.474 0.847
H -3.984 1.103 2.087
H -1.221 1.654 -3.149
H -0.711 0.287 -4.135
H 1.143 1.293 -3.029
H -0.021 0.187 -0.610
H 1.017 3.004 -1.014
H -0.681 2.587 -1.348
H -0.184 0.285 1.585
H 0.098 1.422 2.889
H 2.347 1.945 1.604
H 3.510 0.320 2.981
H 2.187 1.047 3.872
H 2.301 -1.358 4.322
H 0.800 -1.002 3.481
H 3.343 -2.116 2.207
H 1.865 -3.024 2.522
H 3.376 -0.032 0.631
H 2.419 0.064 -1.434

CC(=O)n1ncnc1O, C4H5N3O2

Vibrational wavenumbers, cm⁻¹: 98, 121, 144, 233, 318, 358, 485, 546, 580, 655, 676, 743, 752, 770, 927, 953, 982, 1068, 1119, 1181, 1232, 1269, 1302, 1389, 1434, 1470, 1474, 1477, 1546, 1657, 1769, 3070, 3146, 3186, 3272, 3517
Zero-point energy: 64.2 kcal/mol
Entropy at 298.15 K (vibrations below 60 cm^-1 counted as 60): 361.7 J/(mol K)
Rotational constants (GHz): 2.886, 1.727, 1.088

14
CC(=O)n1ncnc1O C4H5N3O2
C 1.077 1.241 -1.388
C 0.568 -0.098 -0.972
O 0.731 -1.131 -1.595
N -0.147 -0.140 0.218
N -0.399 0.958 1.012
C -1.097 0.422 1.981
N -1.331 -0.928 1.901
C -0.728 -1.249 0.795
O -0.654 -2.446 0.257
H 0.244 1.930 -1.506
H 1.720 1.649 -0.612
H 1.618 1.126 -2.320
H -1.466 1.020 2.797
H -0.137 -2.353 -0.568

CCOC[P@@](C)[C@@H]1NC[C@@H]2CCCC[C@H](Cl)C[C@@]2(B(O)O)S1, C14H28BClNO3PS

Vibrational wavenumbers, cm⁻¹: 20, 26, 27, 55, 59, 67, 76, 92, 114, 120, 130, 146, 162, 173, 176, 208, 213, 221, 234, 246, 260, 279, 283, 293, 318, 330, 346, 357, 366, 388, 417, 435, 445, 469, 478, 496, 524, 564, 613, 621, 680, 701, 717, 737, 748, 764, 790, 818, 821, 822, 844, 877, 884, 894, 900, 916, 938, 950, 959, 966, 978, 1009, 1028, 1037, 1050, 1064, 1075, 1093, 1122, 1133, 1138, 1144, 1156, 1161, 1163, 1187, 1187, 1206, 1216, 1234, 1247, 1259, 1267, 1275, 1290, 1305, 1307, 1318, 1321, 1330, 1334, 1343, 1363, 1374, 1386, 1388, 1391, 1400, 1402, 1406, 1422, 1436, 1441, 1467, 1471, 1476, 1482, 1488, 1492, 1492, 1494, 1501, 1509, 1515, 1527, 1533, 2957, 2984, 2990, 2991, 3003, 3022, 3023, 3030, 3033, 3035, 3040, 3046, 3049, 3050, 3068, 3068, 3076, 3083, 3091, 3098, 3125, 3126, 3130, 3134, 3136, 3384, 3481, 3842
Zero-point energy: 268.0 kcal/mol
Entropy at 298.15 K (vibrations below 60 cm^-1 counted as 60): 701.2 J/(mol K)
Rotational constants (GHz): 0.362, 0.123, 0.114

50
CCOC[P@@](C)[C@@H]1NC[C@@H]2CCCC[C@H](Cl)C[C@@]2(B(O)O)S1 C14H28BClNO3PS
C 6.924 0.782 -0.136
C 5.543 0.183 -0.044
O 4.607 1.240 0.073
C 3.280 0.759 0.125
P 2.208 2.251 0.310
C 2.207 2.847 -1.423
C 0.530 1.455 0.396
N 0.381 0.800 1.688
C -1.023 0.558 2.040
C -1.862 -0.045 0.893
C -3.000 -0.811 1.581
C -4.197 -1.279 0.749
C -4.715 -0.271 -0.284
C -4.250 -0.505 -1.722
C -2.760 -0.349 -1.990
Cl -2.536 -0.450 -3.781
C -1.859 -1.387 -1.314
C -1.041 -0.872 -0.112
B -0.248 -2.085 0.574
O -0.585 -3.354 0.195
O 0.711 -1.909 1.512
S 0.209 0.240 -0.919
H 7.672 -0.006 -0.212
H 7.137 1.380 0.747
H 7.002 1.420 -1.014
H 5.313 -0.414 -0.934
H 5.458 -0.476 0.828
H 3.031 0.193 -0.779
H 3.129 0.097 0.987
H 1.936 2.066 -2.133
H 3.212 3.200 -1.647
H 1.519 3.685 -1.526
H -0.189 2.278 0.281
H 0.813 1.373 2.406
H -1.023 -0.131 2.887
H -1.519 1.481 2.362
H -2.294 0.792 0.337
H -3.383 -0.142 2.359
H -2.572 -1.668 2.109
H -4.997 -1.502 1.457
H -3.976 -2.225 0.255
H -5.804 -0.319 -0.304
H -4.471 0.748 0.029
H -4.544 -1.511 -2.032
H -4.779 0.190 -2.375
H -2.423 0.658 -1.749
H -1.144 -1.761 -2.047
H -2.443 -2.255 -1.016
H -0.042 -4.000 0.652
H 0.859 -0.950 1.659

CCOC[P@@](C)[C@H]1NC[C@@H]2CCCC[C@@H](Cl)C[C@@]2(B(O)O)S1, C14H28BClNO3PS

Vibrational wavenumbers, cm⁻¹: 18, 23, 47, 52, 61, 64, 67, 89, 107, 116, 128, 133, 149, 178, 181, 190, 211, 228, 237, 241, 248, 262, 263, 293, 304, 344, 347, 365, 372, 381, 399, 416, 428, 445, 452, 483, 492, 521, 546, 593, 626, 664, 690, 706, 740, 760, 783, 802, 818, 822, 829, 839, 845, 853, 884, 899, 918, 936, 945, 951, 957, 987, 992, 1022, 1051, 1056, 1061, 1071, 1096, 1119, 1122, 1140, 1141, 1155, 1160, 1174, 1178, 1186, 1189, 1234, 1248, 1262, 1263, 1271, 1282, 1302, 1305, 1315, 1318, 1330, 1338, 1347, 1370, 1380, 1384, 1386, 1393, 1395, 1398, 1400, 1404, 1416, 1432, 1466, 1474, 1482, 1486, 1489, 1492, 1492, 1496, 1497, 1501, 1505, 1508, 1532, 2977, 2986, 2999, 3018, 3019, 3019, 3023, 3035, 3036, 3037, 3039, 3044, 3047, 3058, 3066, 3073, 3085, 3098, 3103, 3106, 3112, 3126, 3128, 3132, 3140, 3487, 3864, 3872
Zero-point energy: 267.3 kcal/mol
Entropy at 298.15 K (vibrations below 60 cm^-1 counted as 60): 711.1 J/(mol K)
Rotational constants (GHz): 0.408, 0.117, 0.110

50
CCOC[P@@](C)[C@H]1NC[C@@H]2CCCC[C@@H](Cl)C[C@@]2(B(O)O)S1 C14H28BClNO3PS
C -3.676 4.209 -0.267
C -3.371 3.819 1.158
O -3.198 2.415 1.206
C -2.873 1.968 2.505
P -2.512 0.163 2.558
C -3.950 -0.470 1.611
C -1.219 0.155 1.226
N -0.030 0.804 1.719
C 0.981 0.923 0.682
C 1.550 -0.385 0.101
C 2.564 0.024 -0.997
C 4.023 -0.316 -0.696
C 4.450 -1.709 -1.145
C 3.623 -2.873 -0.600
C 2.274 -3.112 -1.303
Cl 2.191 -4.854 -1.799
C 1.032 -2.835 -0.456
C 0.507 -1.386 -0.423
B -0.212 -0.981 -1.774
O -0.450 -1.967 -2.690
O -0.565 0.329 -1.965
S -0.934 -1.578 0.731
H -4.585 3.719 -0.608
H -2.857 3.914 -0.921
H -3.812 5.287 -0.343
H -2.458 4.311 1.512
H -4.187 4.113 1.828
H -3.698 2.168 3.201
H -1.981 2.484 2.878
H -4.064 0.049 0.661
H -4.849 -0.322 2.210
H -3.829 -1.537 1.435
H -1.581 0.713 0.363
H 0.331 0.286 2.513
H 0.547 1.511 -0.127
H 1.820 1.495 1.084
H 2.083 -0.887 0.917
H 2.290 -0.413 -1.961
H 2.478 1.103 -1.144
H 4.671 0.409 -1.193
H 4.204 -0.204 0.377
H 5.488 -1.861 -0.846
H 4.437 -1.753 -2.238
H 4.214 -3.779 -0.707
H 3.452 -2.744 0.471
H 2.227 -2.582 -2.251
H 0.223 -3.462 -0.827
H 1.241 -3.155 0.568
H -0.970 -1.710 -3.452
H -1.042 0.503 -2.778